# Acidities, calculated (isolated molecules, 298.15 K, ±0.5 kcal/mol)

## CCN1CCC(c2ccccc2)CC1=O

{"ion_formed": "CCN1CCC(c2ccccc2)[CH-]C1=O", "atom": "C", "deprotonation_enthalpy_kcal_per_mol": 371.2}

## Fc1ccc(Br)[nH]1

{"ion_formed": "Fc1ccc(Br)[n-]1", "atom": "N", "deprotonation_enthalpy_kcal_per_mol": 336.3}

## CCc1cc2cccc(C(=O)OC)c2[nH]1

{"ion_formed": "CCc1cc2cccc(C(=O)OC)c2[n-]1", "atom": "N", "deprotonation_enthalpy_kcal_per_mol": 351.1}

## SCc1ccc(Cl)cc1

{"ion_formed": "[S-]Cc1ccc(Cl)cc1", "atom": "S", "deprotonation_enthalpy_kcal_per_mol": 346.1}